**Computed geometry and vibrations (gas phase, Å, at the energy minimum)**

CC(=O)[C@H](C)CC(C)C, C8H16O

25
C8H16O
H -2.6434 0.1646 -1.9160
C 0.4902 0.7147 -0.5148
C -1.9035 -2.2216 -0.0578
C -1.6503 0.6066 -1.8330
C 1.3205 0.2891 0.6953
H 2.6479 1.9948 0.6343
H 0.4954 1.7537 2.0574
C 2.7114 0.9048 0.6084
H -1.4793 0.3243 0.2831
H 1.4302 -0.7986 0.6635
H 1.0374 0.4638 -1.4260
H 1.2898 0.3982 2.8576
O 0.0689 -1.9662 -1.3648
H -0.3063 0.1854 2.1521
H 3.3340 0.5869 1.4445
H -1.7659 1.6877 -1.7706
H -1.7979 -2.1205 1.0239
C -0.8942 0.0843 -0.6076
C 0.6579 0.6743 2.0136
H 0.3732 1.8034 -0.4986
H 3.2116 0.6185 -0.3164
H -1.0943 0.3706 -2.7398
H -2.8827 -1.8210 -0.3216
H -1.8370 -3.2686 -0.3361
C -0.8135 -1.4291 -0.7308

Vibrational wavenumbers, cm⁻¹: 36, 38, 99, 143, 153, 222, 226, 232, 253, 280, 317, 334, 406, 445, 471, 602, 608, 744, 829, 890, 923, 932, 966, 976, 988, 1011, 1037, 1082, 1136, 1160, 1177, 1206, 1211, 1273, 1307, 1350, 1372, 1384, 1394, 1406, 1411, 1412, 1422, 1471, 1476, 1484, 1494, 1501, 1504, 1510, 1512, 1518, 1772, 3014, 3024, 3025, 3035, 3036, 3038, 3048, 3077, 3095, 3102, 3107, 3107, 3112, 3113, 3122, 3162
Zero-point energy: 142.0 kcal/mol
Entropy at 298.15 K (vibrations below 60 cm^-1 counted as 60): 437.5 J/(mol K)
Rotational constants (GHz): 2.229, 0.978, 0.916

CC(=O)C[C@H](C)C1CC1, C8H14O

23
C8H14O
C -0.7164 0.6252 3.3237
C -0.8374 0.8203 1.8336
C 0.8597 -0.6180 -1.3134
H -1.3009 1.3757 3.8463
H -0.3754 1.0297 -0.8112
H 3.0314 -0.2500 -1.6589
H 1.3899 -0.8808 -3.4623
H -1.5130 -1.7827 -0.4851
H -1.0778 -0.3695 3.5878
H 0.0531 -1.0604 1.3621
H 0.4229 0.6178 -3.0931
H 0.3282 0.6790 3.6309
H -1.8023 -0.7208 -1.8618
C 0.0668 -0.0369 0.9736
C 2.0599 0.2199 -1.6450
C 1.0779 -0.1583 -2.7240
O -1.6040 1.6294 1.3582
H -2.4075 -0.2708 -0.2649
H 2.0548 1.2462 -1.3058
H 1.0872 0.3267 1.1367
C -1.5798 -0.7374 -0.7954
H 1.0498 -1.6677 -1.1198
C -0.2670 -0.0166 -0.5119

Vibrational wavenumbers, cm⁻¹: 45, 70, 104, 112, 137, 206, 234, 289, 324, 347, 446, 483, 487, 597, 775, 815, 817, 834, 856, 911, 952, 966, 975, 1001, 1013, 1049, 1076, 1136, 1139, 1159, 1178, 1203, 1223, 1230, 1252, 1296, 1348, 1388, 1405, 1410, 1431, 1454, 1473, 1474, 1487, 1504, 1512, 1519, 1773, 3014, 3028, 3038, 3042, 3056, 3102, 3112, 3128, 3137, 3138, 3145, 3162, 3224, 3238
Zero-point energy: 127.9 kcal/mol
Entropy at 298.15 K (vibrations below 60 cm^-1 counted as 60): 421.7 J/(mol K)
Rotational constants (GHz): 3.212, 0.841, 0.766

CC(=O)C[C@H](C)N(C)C, C7H15NO

24
C7H15NO
H 0.0845 1.2939 -1.6800
H 0.8002 -2.3928 -1.9879
H -1.8779 1.7467 -0.2017
H -1.1850 0.1473 2.5526
C 1.5232 -1.8546 -1.3746
H -0.2088 2.1828 1.3814
C -0.3172 -0.4044 2.1637
H -0.6091 -1.4449 2.0216
H 1.3664 1.5530 1.8797
H -2.6750 0.3797 -0.9728
H 1.0734 1.8906 0.1811
C 0.0015 0.2200 -1.5189
C -2.0387 0.6709 -0.1374
H -2.5792 0.4579 0.7836
C 1.3947 -0.3671 -1.5736
C 0.6147 1.5149 1.0928
N 0.1991 0.1331 0.9202
H 2.5323 -2.1699 -1.6200
H 0.4650 -0.3683 2.9207
O 2.3616 0.3357 -1.7750
C -0.7139 -0.0884 -0.2029
H -0.9375 -1.1589 -0.1828
H 1.3142 -2.0833 -0.3294
H -0.5886 -0.1938 -2.3405

Vibrational wavenumbers, cm⁻¹: 62, 79, 90, 123, 154, 221, 252, 266, 284, 300, 314, 404, 421, 460, 512, 559, 586, 753, 804, 884, 923, 976, 986, 1027, 1076, 1092, 1106, 1122, 1161, 1186, 1196, 1255, 1284, 1305, 1328, 1377, 1389, 1403, 1412, 1445, 1469, 1474, 1480, 1488, 1493, 1498, 1506, 1512, 1519, 1527, 1771, 2957, 2964, 3027, 3040, 3042, 3045, 3067, 3084, 3107, 3114, 3116, 3118, 3123, 3135, 3162
Zero-point energy: 135.0 kcal/mol
Entropy at 298.15 K (vibrations below 60 cm^-1 counted as 60): 430.4 J/(mol K)
Rotational constants (GHz): 2.215, 1.112, 1.045

CC(=O)C[C@H](C)NC(C)=O, C7H13NO2

23
C7H13NO2
H 0.0395 -1.0471 -2.1801
C -1.3707 -0.2217 2.0084
C -1.3466 1.0458 -1.0162
C 1.6085 -0.0180 -1.1716
H -0.5817 1.8208 -1.0030
H 0.3661 0.5022 1.1862
C -0.9148 0.2104 3.3807
H -1.1970 -0.5540 4.0991
O -2.4763 -0.7020 1.8174
C 0.3393 -0.8428 -1.1497
C 2.6205 -0.3854 -2.2232
H 0.6104 -1.8100 -0.7150
H -1.4398 1.1272 3.6439
N -0.4661 -0.0358 1.0117
H 0.1569 0.3887 3.4332
C -0.8287 -0.2386 -0.3788
H 2.2524 -0.0546 -3.1957
H 3.5693 0.0979 -2.0132
H -1.6377 -0.9671 -0.3631
H 2.7455 -1.4664 -2.2769
O 1.8135 0.8808 -0.3809
H -2.2144 1.4014 -0.4645
H -1.6482 0.8684 -2.0490

Vibrational wavenumbers, cm⁻¹: 27, 58, 64, 94, 108, 130, 161, 220, 253, 284, 323, 424, 457, 475, 485, 570, 605, 666, 680, 792, 836, 884, 944, 981, 997, 1004, 1039, 1060, 1096, 1140, 1185, 1205, 1267, 1273, 1354, 1386, 1387, 1406, 1410, 1415, 1449, 1473, 1480, 1486, 1494, 1502, 1511, 1545, 1741, 1766, 3029, 3040, 3043, 3056, 3077, 3093, 3114, 3119, 3134, 3135, 3155, 3165, 3623
Zero-point energy: 123.5 kcal/mol
Entropy at 298.15 K (vibrations below 60 cm^-1 counted as 60): 457.0 J/(mol K)
Rotational constants (GHz): 2.528, 0.701, 0.632

CC(=O)C[C@H](C)OP(=O)(O)O, C5H11O5P

22
C5H11O5P
O -0.5993 0.4061 -0.9951
H 2.9691 -0.0102 2.2669
C 2.3490 0.8614 2.0609
H 2.8928 1.4848 1.3500
H 2.1691 1.4238 2.9711
P -2.1456 0.7684 -0.9515
H 1.8514 -0.1807 -0.4202
C 1.0437 0.4502 1.4423
O -0.0100 0.9046 1.8454
H 0.6555 -1.6211 -2.1859
O -2.4318 1.0609 0.5579
H -1.0470 -2.0355 -1.9216
H -1.6201 1.0890 1.0984
C -0.0824 -1.9061 -1.4367
O -3.0403 -0.1978 -1.5714
C 1.1250 -0.5470 0.3100
H -0.9346 -1.1204 0.3692
C -0.1912 -0.8319 -0.3780
H 0.2185 -2.8520 -0.9873
H 1.5415 -1.4722 0.7179
O -2.1360 2.1872 -1.6453
H -2.5772 2.1386 -2.4970

Vibrational wavenumbers, cm⁻¹: 34, 58, 101, 113, 121, 170, 175, 217, 254, 274, 295, 351, 374, 420, 436, 456, 491, 506, 538, 618, 641, 765, 843, 861, 908, 943, 979, 985, 995, 1037, 1068, 1108, 1145, 1174, 1181, 1210, 1260, 1337, 1342, 1397, 1411, 1422, 1431, 1442, 1473, 1486, 1495, 1513, 1762, 3036, 3043, 3048, 3050, 3082, 3119, 3123, 3145, 3169, 3554, 3859
Zero-point energy: 108.4 kcal/mol
Entropy at 298.15 K (vibrations below 60 cm^-1 counted as 60): 466.8 J/(mol K)
Rotational constants (GHz): 1.563, 0.669, 0.541